## Conformers, calculated (isolated molecules, atoms numbered as in the SMILES, hydrogens last, machine-learned potential, ±0.1 kcal/mol)

### CC(C)[C@H]1CCCN[C@H]1SC[C@@]12CC[C@@H]1C2

| conformer | shape | relative energy (kcal/mol) |
| --- | --- | --- |
| 1 | C1-C2-C4-C5 60°; N8-C9-S10-C11 -55°; C9-S10-C11-C12 -66°; S10-C11-C12-C13 -48°; C2 on C4 equatorial; S10 on C9 axial | 0.00 |
| 2 | C1-C2-C4-C5 63°; N8-C9-S10-C11 -63°; C9-S10-C11-C12 174°; S10-C11-C12-C13 76°; C2 on C4 equatorial; S10 on C9 axial | 1.79 |
| 3 | C1-C2-C4-C5 -175°; N8-C9-S10-C11 -57°; C9-S10-C11-C12 -69°; S10-C11-C12-C13 -49°; C2 on C4 equatorial; S10 on C9 axial | 2.30 |
| 4 | C1-C2-C4-C5 62°; N8-C9-S10-C11 -61°; C9-S10-C11-C12 174°; S10-C11-C12-C13 -164°; C2 on C4 equatorial; S10 on C9 axial | 2.75 |
| 5 | C1-C2-C4-C5 -175°; N8-C9-S10-C11 -58°; C9-S10-C11-C12 -67°; S10-C11-C12-C13 86°; C2 on C4 equatorial; S10 on C9 axial | 3.24 |

### CC(C)[C@H]1CCCN[C@H]2CCCCC[C@@H]21

| conformer | shape | relative energy (kcal/mol) |
| --- | --- | --- |
| 1 | C1-C2-C4-C5 -49° | 0.00 |
| 2 | C1-C2-C4-C5 -52° | 2.09 |
| 3 | C1-C2-C4-C5 156° | 3.34 |
| 4 | C1-C2-C4-C5 -64° | 3.70 |
| 5 | C1-C2-C4-C5 56° | 4.81 |

### CC(C)[C@H]1CCCN[C@@H]2CCCCC[C@H]21

| conformer | shape | relative energy (kcal/mol) |
| --- | --- | --- |
| 1 | C1-C2-C4-C5 -170° | 0.00 |
| 2 | C1-C2-C4-C5 68° | 0.69 |
| 3 | C1-C2-C4-C5 -172° | 2.40 |
| 4 | C1-C2-C4-C5 91° | 3.03 |
| 5 | C1-C2-C4-C5 -54° | 3.45 |

### CC(C)[C@H]1CCCN[C@@H]2CCCCC[C@@H]21

| conformer | shape | relative energy (kcal/mol) |
| --- | --- | --- |
| 1 | C1-C2-C4-C5 -59° | 0.00 |
| 2 | C1-C2-C4-C5 58° | 0.68 |
| 3 | C1-C2-C4-C5 -63° | 1.94 |
| 4 | C1-C2-C4-C5 -91° | 2.06 |
| 5 | C1-C2-C4-C5 42° | 2.52 |